Calculated positions (Å) and forces (eV/Å, ±0.009), distorted molecules. Atoms in the order of the SMILES, hydrogens last

C=C[C@H](F)O/C=C\P(C)C

Energy above the relaxed shape: 0.361 eV

Positions:
C1 3.759 1.697 -1.124
C2 2.682 1.628 -0.349
C3 1.304 1.711 -0.902
F4 0.693 2.872 -0.453
O5 0.695 0.645 -0.387
C6 -0.638 0.441 -1.067
C7 -1.417 -0.588 -0.737
P8 -0.977 -1.857 0.482
C9 -2.639 -2.615 0.684
C10 -0.928 -0.844 2.016
H11 4.754 1.640 -0.710
H12 3.671 1.808 -2.196
H13 2.749 1.514 0.724
H14 1.295 1.764 -1.993
H15 -0.900 1.183 -1.810
H16 -2.351 -0.679 -1.278
H17 -2.603 -3.332 1.503
H18 -3.407 -1.871 0.897
H19 -2.907 -3.157 -0.222
H20 -0.061 -0.188 1.983
H21 -1.829 -0.242 2.131
H22 -0.825 -1.511 2.872

Forces:
C1 0.082 -0.010 0.062
C2 0.491 0.568 -0.332
C3 1.630 0.915 0.082
F4 -0.183 0.231 -0.016
O5 -4.478 -1.797 -1.324
C6 1.759 -0.136 1.291
C7 0.475 0.235 0.133
P8 -0.012 -0.079 0.074
C9 -0.008 0.000 0.000
C10 0.025 0.012 -0.015
H11 0.030 -0.045 -0.013
H12 0.000 0.026 -0.004
H13 -0.030 -0.008 0.020
H14 -0.088 -0.050 -0.010
H15 0.307 0.109 0.122
H16 0.015 0.024 -0.038
H17 0.003 0.009 -0.013
H18 -0.004 -0.005 0.006
H19 0.000 0.000 0.000
H20 -0.006 0.003 -0.010
H21 0.000 -0.004 0.007
H22 -0.011 -0.001 -0.020

SC/C=C/c1ccccc1

Energy above the relaxed shape: 4.148 eV

Positions:
S1 -0.532 1.600 -4.171
C2 -0.152 -0.165 -3.208
C3 -0.455 0.049 -1.878
C4 0.320 -0.212 -0.995
C5 0.307 -0.039 0.534
C6 -0.947 0.271 1.165
C7 -1.168 0.347 2.622
C8 -0.129 -0.291 3.346
C9 0.921 -0.810 2.764
C10 1.149 -0.616 1.497
H11 0.452 2.272 -3.281
H12 -0.843 -0.667 -3.790
H13 0.914 -0.294 -3.498
H14 -1.501 0.189 -1.642
H15 1.521 -0.495 -1.153
H16 -1.568 0.783 0.462
H17 -2.001 0.816 2.997
H18 -0.199 -0.226 4.347
H19 1.835 -1.172 3.358
H20 2.101 -1.167 0.955

Forces:
S1 2.277 0.047 2.482
C2 2.016 3.146 -4.318
C3 -7.553 0.995 -4.122
C4 12.293 -1.781 10.496
C5 -3.990 -1.511 1.470
C6 0.714 2.038 1.068
C7 3.750 -2.344 -4.336
C8 -4.737 2.638 -0.326
C9 4.826 -1.597 2.995
C10 4.398 -1.999 -8.310
H11 -1.803 -0.986 -1.698
H12 -1.074 -1.673 -0.873
H13 -0.982 -0.423 0.486
H14 -0.169 0.533 -0.029
H15 -3.109 0.563 -0.524
H16 -1.241 0.093 0.116
H17 -1.647 0.730 0.987
H18 -0.167 -0.179 3.395
H19 -1.871 0.186 -0.659
H20 -1.930 1.524 1.701